# Calculated conformers (isolated molecules, atoms numbered as in the SMILES, hydrogens last, from a machine-learned potential, ±0.1 kcal/mol)

## C#CC[C@H]1C(=O)N[C@H]1O

{"conformer": "1", "shape": "C2-C3-C4-C5 -45°; N7-C8-O9-H16 54°", "delta_e_kcal_per_mol": 0.00}
{"conformer": "2", "shape": "C2-C3-C4-C5 -165°; N7-C8-O9-H16 171°", "delta_e_kcal_per_mol": 1.44}
{"conformer": "3", "shape": "C2-C3-C4-C5 -175°; N7-C8-O9-H16 51°", "delta_e_kcal_per_mol": 2.39}
{"conformer": "4", "shape": "C2-C3-C4-C5 78°; N7-C8-O9-H16 43°", "delta_e_kcal_per_mol": 3.25}

## C#CC[C@H]1C(=O)N[C@@H]1O

{"conformer": "1", "shape": "C2-C3-C4-C5 -53°; N7-C8-O9-H16 -48°", "delta_e_kcal_per_mol": 0.00}
{"conformer": "2", "shape": "C2-C3-C4-C5 -170°; N7-C8-O9-H16 -52°", "delta_e_kcal_per_mol": 0.39}
{"conformer": "3", "shape": "C2-C3-C4-C5 -166°; N7-C8-O9-H16 173°", "delta_e_kcal_per_mol": 1.27}
{"conformer": "4", "shape": "C2-C3-C4-C5 -54°; N7-C8-O9-H16 91°", "delta_e_kcal_per_mol": 1.31}
{"conformer": "5", "shape": "C2-C3-C4-C5 78°; N7-C8-O9-H16 -50°", "delta_e_kcal_per_mol": 1.84}

## CCc1ccc(N/C=N/O)c2c1[C@H](C=O)C2

{"conformer": "1", "shape": "C1-C2-C3-C4 98°; C5-C6-N7-C8 -175°; C6-N7-C8-N9 -180°; C8-N9-O10-H26 180°; C12-C13-C14-O15 123°", "delta_e_kcal_per_mol": 0.00}
{"conformer": "2", "shape": "C1-C2-C3-C4 -83°; C5-C6-N7-C8 179°; C6-N7-C8-N9 179°; C8-N9-O10-H26 -180°; C12-C13-C14-O15 -107°", "delta_e_kcal_per_mol": 0.45}
{"conformer": "3", "shape": "C1-C2-C3-C4 -84°; C5-C6-N7-C8 3°; C6-N7-C8-N9 178°; C8-N9-O10-H26 180°; C12-C13-C14-O15 -107°", "delta_e_kcal_per_mol": 1.27}
{"conformer": "4", "shape": "C1-C2-C3-C4 106°; C5-C6-N7-C8 -4°; C6-N7-C8-N9 1°; C8-N9-O10-H26 -180°; C12-C13-C14-O15 -108°", "delta_e_kcal_per_mol": 1.33}